# Geometry of N#CC[C@@H]1C=C[C@@H](CCO)C=C1, C10H13NO (computed, isolated molecules, Å, at the energy minimum)

25
N#CC[C@@H]1C=C[C@@H](CCO)C=C1 C10H13NO
H 1.5350 0.5975 -1.9135
H -0.0347 0.2813 3.2822
C -0.4506 -0.2960 -1.5427
H -0.1970 -1.9500 1.4068
C 1.2913 -1.0733 2.2936
H -1.9654 -0.0786 1.5784
H 1.4781 1.0035 2.7472
C -1.4107 -0.4529 -0.4014
O 0.3219 -2.1058 2.1994
H 1.8764 1.5426 0.2632
N 0.3745 0.5324 -4.8255
C 0.6833 0.3101 2.4601
C 0.9629 0.9945 0.0616
C -0.3250 0.4810 -3.9065
H -2.3166 -1.0152 -0.5999
H -0.1535 -1.2883 -1.8995
H -1.4729 1.4001 -2.4258
H -0.3478 1.8755 1.4669
C 0.7786 0.4674 -1.1488
C -0.0057 0.8685 1.1992
H 1.9568 -1.0891 1.4251
C -1.1744 0.3939 -2.7195
H 1.8885 -1.3129 3.1712
H -2.0762 -0.1603 -2.9811
C -1.2170 0.0740 0.8093

Rotational constants (GHz): 2.123, 0.475, 0.460